Heats of reaction (calculated, isolated molecules, 298.15 K, ±0.8 kcal/mol)

reaction: heat of reaction (kcal/mol)
CC(=O)Oc1coc(C(C)=O)n1 + O[N+](=O)[O-] (nitric acid) = CC(=O)Oc1nc(C(C)=O)oc1[N+](=O)[O-] + O (water): -19.1